# Bond dissociation enthalpies (computed, gas phase, 298.15 K, some bonds left out, ±0.6 kcal/mol)

## COc1cccc2cc(C3CC3)[nH]c12

bond: radicals formed | bond dissociation enthalpy (kcal/mol)
C-C: COc1cccc2c[c][nH]c12 + [CH]1CC1 | 120.2
C-H: COc1cccc2[c]c(C3CC3)[nH]c12 + hydrogen atom, [H] | 119.8
C-H: COc1cc[c]c2cc(C3CC3)[nH]c12 + hydrogen atom, [H] | 113.9
C-H: COc1[c]ccc2cc(C3CC3)[nH]c12 + hydrogen atom, [H] | 113.2
C-H: COc1c[c]cc2cc(C3CC3)[nH]c12 + hydrogen atom, [H] | 112.7
C-H: COc1cccc2cc(C3[CH]C3)[nH]c12 + hydrogen atom, [H] | 108.6
C-O: methoxy radical, C[O] + [c]1cccc2cc(C3CC3)[nH]c12 | 102.6
C-H: [CH2]Oc1cccc2cc(C3CC3)[nH]c12 + hydrogen atom, [H] | 97.7
C-H: COc1cccc2cc([C]3CC3)[nH]c12 + hydrogen atom, [H] | 95.9
N-H: COc1cccc2c1[N]C(C1CC1)=C2 + hydrogen atom, [H] | 91.7
C-O: methyl radical, [CH3] + [O]c1cccc2cc(C3CC3)[nH]c12 | 57.5

## COc1cncc(C(=O)O)c1

C-H: COc1[c]c(C(=O)O)cnc1 + hydrogen atom, [H] | 114.0
O-H: COc1cncc(C([O])=O)c1 + hydrogen atom, [H] | 110.4
C-O: COc1cncc([C]=O)c1 + hydroxyl radical, [OH] | 109.8
C-H: COc1cn[c]c(C(=O)O)c1 + hydrogen atom, [H] | 109.6
C-C: COc1c[c]cnc1 + O=[C]O | 106.5
C-H: COc1[c]ncc(C(=O)O)c1 + hydrogen atom, [H] | 106.5
C-O: methoxy radical, C[O] + O=C(O)c1c[c]cnc1 | 102.4
C-H: [CH2]Oc1cncc(C(=O)O)c1 + hydrogen atom, [H] | 98.5
C-O: methyl radical, [CH3] + [O]c1cncc(C(=O)O)c1 | 68.0

## NCN1CCOC(F)C1

C-F: NCN1C[CH]OCC1 + fluorine atom, [F] | 117.6
N-H: [NH]CN1CCOC(F)C1 + hydrogen atom, [H] | 100.4
C-H: NCN1CCO[C](F)C1 + hydrogen atom, [H] | 99.2
C-H: NCN1C[CH]OC(F)C1 + hydrogen atom, [H] | 98.9
C-H: NCN1[CH]COC(F)C1 + hydrogen atom, [H] | 93.1
C-H: N[CH]N1CCOC(F)C1 + hydrogen atom, [H] | 92.2
C-N: amino radical, [NH2] + [CH2]N1CCOC(F)C1 | 81.0
C-N: [CH2]N + FC1C[N]CCO1 | 76.9

## C[Si](C)(C)c1ccccc1B(O)O

B-O: C[Si](C)(C)c1ccccc1[B]O + hydroxyl radical, [OH] | 148.4
O-H: C[Si](C)(C)c1ccccc1B([O])O + hydrogen atom, [H] | 114.6
C-B: C[Si](C)(C)c1[c]cccc1 + O[B]O | 112.4
C-H: C[Si](C)(C)c1cc[c]cc1B(O)O + hydrogen atom, [H] | 112.3
C-H: C[Si](C)(C)c1c[c]ccc1B(O)O + hydrogen atom, [H] | 111.9
C-H: C[Si](C)(C)c1[c]cccc1B(O)O + hydrogen atom, [H] | 110.0
C-H: C[Si](C)(C)c1ccc[c]c1B(O)O + hydrogen atom, [H] | 109.5
C-H: [CH2][Si](C)(C)c1ccccc1B(O)O + hydrogen atom, [H] | 100.7
C-Si: C[Si](C)C + OB(O)c1[c]cccc1 | 97.5
C-Si: methyl radical, [CH3] + C[Si](C)c1ccccc1B(O)O | 91.3

## CC(C)(C)c1csc(Cc2ccccc2)n1

C-H: CC(C)(C)c1[c]sc(Cc2ccccc2)n1 + hydrogen atom, [H] | 117.7
C-H: CC(C)(C)c1csc(Cc2cc[c]cc2)n1 + hydrogen atom, [H] | 112.9
C-H: CC(C)(C)c1csc(Cc2[c]cccc2)n1 + hydrogen atom, [H] | 112.6
C-H: CC(C)(C)c1csc(Cc2c[c]ccc2)n1 + hydrogen atom, [H] | 112.6
C-C: tert-butyl radical, C[C](C)C + [c]1csc(Cc2ccccc2)n1 | 103.8
C-H: [CH2]C(C)(C)c1csc(Cc2ccccc2)n1 + hydrogen atom, [H] | 102.8
C-C: CC(C)(C)c1cs[c]n1 + benzyl radical, [CH2]c1ccccc1 | 91.4
C-C: [CH2]c1nc(C(C)(C)C)cs1 + phenyl radical, [c]1ccccc1 | 89.9
C-H: CC(C)(C)c1csc([CH]c2ccccc2)n1 + hydrogen atom, [H] | 79.5
C-C: methyl radical, [CH3] + C[C](C)c1csc(Cc2ccccc2)n1 | 76.7

## COC(=O)c1ccnc(C(C)(C)C)c1

C-H: COC(=O)c1[c]cnc(C(C)(C)C)c1 + hydrogen atom, [H] | 114.7
C-H: COC(=O)c1[c]c(C(C)(C)C)ncc1 + hydrogen atom, [H] | 112.8
C-H: COC(=O)c1c[c]nc(C(C)(C)C)c1 + hydrogen atom, [H] | 106.9
C-C: CO[C]=O + CC(C)(C)c1c[c]ccn1 | 105.8
C-H: [CH2]C(C)(C)c1cc(C(=O)OC)ccn1 + hydrogen atom, [H] | 102.5
C-O: methoxy radical, C[O] + CC(C)(C)c1cc([C]=O)ccn1 | 101.4
C-H: [CH2]OC(=O)c1ccnc(C(C)(C)C)c1 + hydrogen atom, [H] | 99.3
C-C: COC(=O)c1c[c]ncc1 + tert-butyl radical, C[C](C)C | 96.7
C-O: methyl radical, [CH3] + CC(C)(C)c1cc(C([O])=O)ccn1 | 88.4
C-C: COC(=O)c1ccnc([C](C)C)c1 + methyl radical, [CH3] | 76.5

## C=C(C)NC(=O)NOc1ccccc1

C-H: C=C(C)NC(=O)NOc1[c]cccc1 + hydrogen atom, [H] | 114.3
C-H: C=C(C)NC(=O)NOc1cc[c]cc1 + hydrogen atom, [H] | 113.7
C-H: [CH]=C(C)NC(=O)NOc1ccccc1 + hydrogen atom, [H] | 113.5
C-H: C=C(C)NC(=O)NOc1c[c]ccc1 + hydrogen atom, [H] | 112.9
C-N: C=[C]C + [NH]C(=O)NOc1ccccc1 | 108.1
C-C: C=[C]NC(=O)NOc1ccccc1 + methyl radical, [CH3] | 101.9
N-H: C=C(C)[N]C(=O)NOc1ccccc1 + hydrogen atom, [H] | 95.1
C-H: [CH2]C(=C)NC(=O)NOc1ccccc1 + hydrogen atom, [H] | 89.7
N-H: C=C(C)NC(=O)[N]Oc1ccccc1 + hydrogen atom, [H] | 87.6
C-N: C=C(C)[NH] + O=[C]NOc1ccccc1 | 83.8
C-N: C=C(C)N[C]=O + [NH]Oc1ccccc1 | 76.0
C-O: C=C(C)NC(=O)N[O] + phenyl radical, [c]1ccccc1 | 70.2
N-O: C=C(C)NC([NH])=O + phenoxy radical, [O]c1ccccc1 | 37.8